Calculated reaction enthalpies from bond strengths (isolated molecules, 298.15 K, bond dissociation enthalpies in kJ/mol, ±1.9 kJ/mol)

OCCC=NCO + methane (C) → CCCC=NCO + water (O); broken C-O in OCCC=NCO 405.2, C-H in methane (C) 438.0; formed C-C in CCCC=NCO 375.3, O-H in water (O) 496.4; ΔH 843.2 - 871.7 = -28.5 kJ/mol